Calculated conformers (gas phase, atoms numbered as in the SMILES, hydrogens last, ±0.1 kcal/mol)

CC(=O)N[C@H]1CS[C@H](CNc2[nH]cc3c2CCCC3)[C@](F)(CN)C1:

conformer	shape	relative energy (kcal/mol)
1	C1-C2-N4-C5 -174°; C2-N4-C5-C6 73°; S7-C8-C9-N10 -65°; C8-C9-N10-C11 -174°; C9-N10-C11-N12 115°; N4 on C5 axial; C9 on C8 axial; F21 on C20 axial; C22 on C20 equatorial	0.00
2	C1-C2-N4-C5 176°; C2-N4-C5-C6 75°; S7-C8-C9-N10 -55°; C8-C9-N10-C11 171°; C9-N10-C11-N12 101°; N4 on C5 equatorial; C9 on C8 equatorial; F21 on C20 equatorial; C22 on C20 axial	0.56
3	C1-C2-N4-C5 175°; C2-N4-C5-C6 156°; S7-C8-C9-N10 74°; C8-C9-N10-C11 -174°; C9-N10-C11-N12 -105°; N4 on C5 equatorial; C9 on C8 equatorial; F21 on C20 equatorial; C22 on C20 axial	1.12
4	C1-C2-N4-C5 -16°; C2-N4-C5-C6 153°; S7-C8-C9-N10 72°; C8-C9-N10-C11 -176°; C9-N10-C11-N12 -106°; N4 on C5 equatorial; C9 on C8 equatorial; F21 on C20 equatorial; C22 on C20 axial	1.36
5	C1-C2-N4-C5 -12°; C2-N4-C5-C6 142°; S7-C8-C9-N10 72°; C8-C9-N10-C11 -173°; C9-N10-C11-N12 -94°; N4 on C5 equatorial; C9 on C8 equatorial; F21 on C20 equatorial; C22 on C20 axial	3.41

CC(=O)N[C@H]1CS[C@@H](CNc2[nH]cc3c2CCCC3)[C@@](F)(CN)C1:

conformer	shape	relative energy (kcal/mol)
1	C1-C2-N4-C5 177°; C2-N4-C5-C6 162°; S7-C8-C9-N10 -63°; C8-C9-N10-C11 -63°; C9-N10-C11-N12 -21°; N4 on C5 equatorial; C9 on C8 axial; F21 on C20 axial; C22 on C20 equatorial; hydrogen bond N12-H···N23 2.12 Å	0.00
2	C1-C2-N4-C5 -178°; C2-N4-C5-C6 -65°; S7-C8-C9-N10 -66°; C8-C9-N10-C11 -68°; C9-N10-C11-N12 -81°; N4 on C5 equatorial; C9 on C8 axial; F21 on C20 axial; C22 on C20 equatorial	1.52
3	C1-C2-N4-C5 179°; C2-N4-C5-C6 73°; S7-C8-C9-N10 -58°; C8-C9-N10-C11 171°; C9-N10-C11-N12 112°; N4 on C5 equatorial; C9 on C8 axial; F21 on C20 axial; C22 on C20 equatorial	1.63
4	C1-C2-N4-C5 -178°; C2-N4-C5-C6 -64°; S7-C8-C9-N10 -60°; C8-C9-N10-C11 170°; C9-N10-C11-N12 114°; N4 on C5 equatorial; C9 on C8 axial; F21 on C20 axial; C22 on C20 equatorial	2.79
5	C1-C2-N4-C5 176°; C2-N4-C5-C6 162°; S7-C8-C9-N10 -64°; C8-C9-N10-C11 -61°; C9-N10-C11-N12 -27°; hydrogen bond N12-H···N23 2.22 Å	3.48